Isomers of C11H14FN, calculated (gas phase, 298.15 K, ±1 kJ/mol)

isomer	relative enthalpy (kJ/mol)
CC/C(Cc1ccc(F)cc1)=N/C	1.7
CC/C(Cc1ccc(F)cc1)=N\C	0.0